Geometry and vibrations, calculated (isolated molecules, Å, at the energy minimum)

C(=N/[C@H]1CC[C@@H]2CCNC[C@H]2SC1)/C1CCCCCC1, C17H30N2S:

50
C(=N/[C@H]1CC[C@@H]2CCNC[C@H]2SC1)/C1CCCCCC1 C17H30N2S
C -0.7591 -0.4394 1.9587
N -0.9625 0.4246 1.0474
C -0.7203 0.0881 -0.3522
C -1.7072 0.8450 -1.2302
C -1.6074 2.3653 -1.2041
C -0.2812 3.0153 -1.6285
C -0.5707 4.4702 -2.0217
C 0.6659 5.2100 -2.4938
N 1.2202 4.4902 -3.6318
C 1.6545 3.1637 -3.2255
C 0.4575 2.3250 -2.7778
S 1.1140 0.6482 -2.4086
C 0.7445 0.4211 -0.6592
C -0.2793 -1.8651 1.8681
C 1.0603 -1.9623 2.6127
C 1.5082 -3.3750 2.9950
C 1.2213 -4.4622 1.9568
C -0.1672 -5.0815 2.1112
C -1.3429 -4.1824 1.7437
C -1.3667 -2.8083 2.4119
H -0.9607 -0.1056 2.9797
H -0.8738 -0.9776 -0.5500
H -2.7134 0.5644 -0.9107
H -1.5885 0.4825 -2.2526
H -1.8503 2.7232 -0.2021
H -2.3884 2.7463 -1.8685
H 0.3981 3.0473 -0.7718
H -1.0188 4.9828 -1.1678
H -1.3035 4.4757 -2.8323
H 1.3861 5.2869 -1.6637
H 0.4061 6.2210 -2.8057
H 1.9991 4.9986 -4.0265
H 2.1494 2.6749 -4.0645
H 2.3708 3.1915 -2.3893
H -0.2270 2.2095 -3.6218
H 1.3872 -0.4013 -0.3413
H 1.0526 1.2965 -0.0916
H -0.1115 -2.1272 0.8232
H 1.0037 -1.3579 3.5228
H 1.8247 -1.4946 1.9872
H 2.5784 -3.3379 3.2039
H 1.0312 -3.6690 3.9331
H 1.3539 -4.0691 0.9443
H 1.9578 -5.2591 2.0720
H -0.2763 -5.4033 3.1515
H -0.2279 -5.9861 1.5026
H -2.2673 -4.7104 1.9866
H -1.3538 -4.0298 0.6601
H -1.2756 -2.9041 3.4979
H -2.3440 -2.3585 2.2233

Vibrational wavenumbers, cm⁻¹: 8, 14, 22, 45, 80, 112, 143, 152, 158, 204, 229, 246, 260, 288, 295, 307, 320, 348, 351, 363, 377, 400, 415, 432, 454, 465, 504, 506, 548, 565, 597, 660, 742, 747, 753, 793, 802, 805, 827, 838, 860, 873, 881, 893, 910, 934, 941, 949, 961, 968, 977, 1010, 1022, 1034, 1040, 1049, 1060, 1073, 1082, 1099, 1109, 1118, 1139, 1142, 1153, 1170, 1179, 1189, 1200, 1208, 1216, 1222, 1230, 1237, 1257, 1268, 1277, 1280, 1286, 1314, 1314, 1324, 1326, 1341, 1347, 1350, 1354, 1376, 1378, 1379, 1383, 1392, 1394, 1395, 1402, 1403, 1406, 1417, 1425, 1426, 1473, 1476, 1481, 1484, 1488, 1491, 1492, 1492, 1496, 1498, 1502, 1511, 1513, 1703, 2934, 2940, 3007, 3014, 3016, 3017, 3019, 3019, 3022, 3025, 3030, 3031, 3042, 3047, 3052, 3054, 3060, 3062, 3064, 3068, 3070, 3072, 3076, 3080, 3084, 3084, 3085, 3089, 3117, 3540
Zero-point energy: 286.5 kcal/mol
Entropy at 298.15 K (vibrations below 60 cm^-1 counted as 60): 588.7 J/(mol K)
Rotational constants (GHz): 0.778, 0.124, 0.118

C(=N/[C@H]1CC[C@@H]2CCNC[C@@H]2SC1)/C1CCCCCC1, C17H30N2S:

50
C(=N/[C@H]1CC[C@@H]2CCNC[C@@H]2SC1)/C1CCCCCC1 C17H30N2S
C -1.6877 -1.7013 0.6235
N -1.3234 -0.8525 1.4983
C -0.1210 -0.0506 1.2854
C -0.5288 1.2113 0.5299
C 0.5549 2.2752 0.3673
C 0.8617 3.0388 1.6658
C 1.0198 4.5487 1.4342
C 2.3213 4.8795 0.7237
N 3.4298 4.3995 1.5410
C 3.3871 2.9489 1.6645
C 2.1124 2.5430 2.3998
S 2.2065 0.7415 2.6331
C 0.4845 0.2007 2.6662
C -1.0677 -2.0654 -0.7011
C -2.0906 -1.7578 -1.7987
C -1.6605 -2.1206 -3.2171
C -1.3399 -3.6069 -3.4405
C -2.1429 -4.5489 -2.5466
C -1.7298 -4.5469 -1.0511
C -0.6372 -3.5485 -0.6678
H -2.5987 -2.2564 0.8594
H 0.6363 -0.5834 0.7009
H -1.3934 1.6458 1.0404
H -0.8790 0.8989 -0.4576
H 1.4596 1.8183 -0.0390
H 0.2077 2.9893 -0.3831
H 0.0073 2.9087 2.3347
H 1.0202 5.0643 2.3967
H 0.1689 4.9170 0.8583
H 2.3204 4.4258 -0.2798
H 2.4192 5.9573 0.5995
H 4.3111 4.6794 1.1337
H 4.2571 2.6135 2.2297
H 3.4098 2.4407 0.6898
H 2.1355 3.0149 3.3833
H 0.5106 -0.7476 3.2026
H -0.1308 0.8794 3.2558
H -0.1822 -1.4530 -0.8739
H -3.0238 -2.2763 -1.5616
H -2.3267 -0.6916 -1.7639
H -2.4749 -1.8324 -3.8855
H -0.7998 -1.5123 -3.5050
H -1.5418 -3.8540 -4.4837
H -0.2750 -3.7904 -3.2964
H -3.2018 -4.2980 -2.6374
H -2.0431 -5.5620 -2.9371
H -2.6089 -4.3731 -0.4272
H -1.3718 -5.5417 -0.7834
H -0.2857 -3.7841 0.3392
H 0.2256 -3.6847 -1.3193

Vibrational wavenumbers, cm⁻¹: 6, 18, 26, 41, 84, 99, 135, 154, 174, 199, 215, 220, 256, 270, 300, 310, 320, 335, 347, 376, 385, 407, 419, 425, 479, 502, 521, 545, 556, 573, 617, 637, 750, 756, 776, 786, 804, 812, 818, 834, 856, 864, 873, 888, 910, 923, 946, 948, 959, 968, 992, 997, 1019, 1022, 1037, 1043, 1051, 1075, 1083, 1090, 1091, 1104, 1137, 1146, 1152, 1157, 1170, 1172, 1201, 1211, 1219, 1229, 1244, 1248, 1251, 1255, 1259, 1284, 1292, 1299, 1308, 1320, 1327, 1339, 1345, 1348, 1361, 1363, 1370, 1377, 1381, 1386, 1389, 1392, 1394, 1398, 1408, 1411, 1421, 1433, 1465, 1478, 1484, 1489, 1492, 1493, 1494, 1496, 1500, 1504, 1514, 1520, 1528, 1704, 2940, 2962, 3009, 3018, 3024, 3028, 3028, 3030, 3032, 3037, 3040, 3043, 3049, 3057, 3057, 3058, 3062, 3063, 3064, 3066, 3076, 3078, 3080, 3084, 3085, 3087, 3087, 3099, 3115, 3538
Zero-point energy: 286.7 kcal/mol
Entropy at 298.15 K (vibrations below 60 cm^-1 counted as 60): 589.9 J/(mol K)
Rotational constants (GHz): 0.697, 0.123, 0.116

C(=N\[C@H]1CC[C@H]2CCNC[C@H]2SC1)/C1CCCCCC1, C17H30N2S:

50
C(=N\[C@H]1CC[C@H]2CCNC[C@H]2SC1)/C1CCCCCC1 C17H30N2S
C -0.0931 -0.9304 1.6034
N 0.1907 -0.1019 0.6861
C 0.8304 1.1477 1.0813
C 2.1162 1.3242 0.2789
C 1.9321 1.7281 -1.1884
C 2.0808 3.2352 -1.4381
C 2.3508 3.5382 -2.9190
C 1.1009 3.3704 -3.7758
N -0.0161 4.1906 -3.3167
C -0.3214 3.9311 -1.9142
C 0.8878 4.0885 -0.9860
S 0.4385 3.9339 0.7689
C -0.2060 2.2496 0.8543
C -0.7507 -2.2467 1.3262
C -2.0499 -2.3776 2.1361
C -3.1034 -3.2266 1.4253
C -2.8215 -4.7242 1.3640
C -1.4534 -5.1250 0.8140
C -0.3039 -4.7694 1.7591
C 0.2710 -3.3621 1.5916
H 0.1453 -0.7185 2.6567
H 1.0948 1.1272 2.1473
H 2.7338 2.0701 0.7821
H 2.6534 0.3761 0.3367
H 2.7013 1.2307 -1.7828
H 0.9789 1.3470 -1.5610
H 2.9522 3.5630 -0.8637
H 2.6981 4.5717 -3.0160
H 3.1546 2.8942 -3.2841
H 1.3118 3.6234 -4.8145
H 0.7717 2.3287 -3.7620
H 0.2270 5.1685 -3.4268
H -0.7145 2.9148 -1.8573
H -1.1155 4.6023 -1.5896
H 1.1978 5.1379 -1.0387
H -0.9243 2.2463 1.6741
H -0.7671 2.0298 -0.0516
H -1.0100 -2.2421 0.2658
H -1.8407 -2.7770 3.1330
H -2.4688 -1.3796 2.2849
H -3.2149 -2.8393 0.4085
H -4.0677 -3.0804 1.9164
H -3.6030 -5.1926 0.7618
H -2.9144 -5.1459 2.3694
H -1.4583 -6.2051 0.6586
H -1.2902 -4.6750 -0.1698
H 0.5145 -5.4793 1.6287
H -0.6547 -4.9035 2.7856
H 0.9863 -3.3542 0.7663
H 0.8425 -3.1129 2.4911

Vibrational wavenumbers, cm⁻¹: 14, 23, 40, 59, 76, 118, 151, 162, 168, 172, 205, 241, 258, 268, 282, 302, 306, 328, 354, 358, 367, 376, 407, 438, 472, 478, 506, 517, 528, 571, 596, 617, 747, 750, 760, 798, 808, 814, 826, 842, 858, 861, 884, 895, 897, 929, 938, 958, 968, 978, 979, 1002, 1021, 1027, 1038, 1049, 1060, 1065, 1076, 1083, 1110, 1121, 1143, 1149, 1154, 1157, 1163, 1190, 1205, 1206, 1218, 1229, 1238, 1247, 1258, 1272, 1279, 1281, 1287, 1312, 1314, 1322, 1328, 1343, 1348, 1350, 1363, 1370, 1376, 1376, 1383, 1388, 1390, 1394, 1395, 1400, 1403, 1404, 1410, 1414, 1466, 1482, 1484, 1488, 1488, 1490, 1491, 1495, 1496, 1502, 1502, 1509, 1513, 1719, 2966, 2970, 3009, 3013, 3013, 3014, 3017, 3019, 3023, 3028, 3029, 3033, 3036, 3043, 3050, 3050, 3059, 3062, 3064, 3064, 3067, 3069, 3074, 3079, 3080, 3086, 3092, 3104, 3124, 3499
Zero-point energy: 286.4 kcal/mol
Entropy at 298.15 K (vibrations below 60 cm^-1 counted as 60): 593.1 J/(mol K)
Rotational constants (GHz): 0.633, 0.115, 0.112